Calculated binding of pairs of molecules (isolated molecules, best geometry found, against the relaxed molecules far apart, machine-learned potential, ±0.1 kcal/mol)

pair                    interaction energy (kcal/mol)  closest contact
CC(=O)C(Cl)Cl with C#C  -3.1                           O···H 2.26 Å

14
CC(=O)C(Cl)Cl and C#C, interaction energy -3.1 kcal/mol
C 0.2378 -0.2804 1.0792
C 0.2085 0.9648 0.2445
O 0.1846 0.9689 -0.9635
C 0.2202 2.3157 0.9588
Cl 1.5670 2.4032 2.0999
Cl -1.3343 2.5365 1.7763
H -0.2380 -1.0901 0.5344
H -0.2424 -0.1257 2.0420
H 1.2795 -0.5447 1.2608
H 0.3343 3.1103 0.2319
C -0.6930 -3.1468 -2.3912
C -0.4156 -1.9844 -2.2448
H -0.9365 -4.1705 -2.5310
H -0.1722 -0.9568 -2.0973